**Proton affinities of COC(=O)c1cccc(C=CCC2CC2)c1, computed (gas phase, 298.15 K, machine-learned potential, ±0.03 eV)**

| ion formed | atom | proton affinity (eV) |
| --- | --- | --- |
| COC(=[OH+])c1cccc(C=CCC2CC2)c1 | O | 8.909 |